Calculated positions (bohr) and forces (hartree/bohr, ±0.00018), distorted molecules. Atoms in the order of the SMILES, hydrogens last

COC[C@@H](Cl)OC(F)(F)F

Energy above the relaxed shape: 0.0107 hartree

C1: at (4.786, -1.441, 0.470); force (0.0005, -0.0001, -0.0002)
O2: at (2.324, -0.936, -0.423); force (-0.0002, 0.0001, -0.0001)
C3: at (0.519, -1.222, 1.492); force (-0.0005, -0.0009, -0.0001)
C4: at (-2.005, -0.503, 0.383); force (-0.0001, 0.0034, -0.0001)
Cl5: at (-4.431, -1.342, 2.562); force (-0.0001, -0.0004, 0.0002)
O6: at (-1.995, 2.127, -0.028); force (0.0019, -0.0016, 0.0143)
C7: at (-3.288, 2.949, -2.068); force (-0.0313, 0.0293, 0.0709)
F8: at (-3.128, 5.432, -2.115); force (-0.0024, 0.0124, 0.0071)
F9: at (-5.716, 2.291, -1.999); force (-0.0133, 0.0006, 0.0080)
F10: at (-2.421, 2.110, -4.043); force (0.0454, -0.0425, -0.1002)
H11: at (4.932, -3.371, 1.194); force (0.0000, -0.0001, 0.0000)
H12: at (6.062, -1.213, -1.119); force (-0.0001, 0.0000, 0.0002)
H13: at (5.314, -0.122, 1.969); force (0.0000, 0.0001, 0.0001)
H14: at (0.912, 0.009, 3.109); force (0.0000, 0.0001, 0.0000)
H15: at (0.424, -3.180, 2.154); force (0.0002, 0.0003, -0.0001)
H16: at (-2.369, -1.514, -1.366); force (0.0000, -0.0007, 0.0002)

Bond to hydrogen, length, relaxed length, force on H away from its neighbour:
C1–H11 2.066 2.066 0.0001
C1–H12 2.051 2.051 -0.0002
C1–H13 2.065 2.065 0.0001
C3–H14 2.070 2.070 0.0001
C3–H15 2.069 2.069 -0.0003
C4–H16 2.053 2.053 0.0002

CC(=O)O[C@@H](CCN)N(C)C

Energy above the relaxed shape: 0.0183 hartree

C1: at (-1.722, 3.649, 5.542); force (-0.0404, -0.0404, -0.0090)
C2: at (-2.139, 2.564, 2.866); force (0.0445, 0.0103, 0.0575)
O3: at (-3.870, 3.016, 1.557); force (-0.0411, 0.0072, -0.0315)
O4: at (-0.155, 1.118, 2.259); force (-0.0051, -0.0003, -0.0064)
C5: at (-0.355, -0.011, -0.254); force (0.0150, -0.0171, 0.0103)
C6: at (0.750, 1.802, -2.158); force (0.0058, -0.0131, -0.0058)
C7: at (0.836, 0.667, -4.839); force (0.0407, 0.0213, 0.0088)
N8: at (-1.439, -0.211, -5.879); force (-0.0119, 0.0265, -0.0316)
N9: at (0.785, -2.464, -0.155); force (0.0390, 0.0221, -0.0306)
C10: at (3.501, -2.355, 0.348); force (0.0004, -0.0105, 0.0015)
C11: at (-0.423, -4.296, 1.352); force (0.0021, 0.0228, 0.0499)
H12: at (-0.089, 4.712, 5.586); force (0.0345, 0.0241, -0.0001)
H13: at (-1.474, 2.040, 6.849); force (-0.0018, 0.0084, -0.0049)
H14: at (-3.371, 4.747, 6.076); force (0.0019, 0.0003, 0.0003)
H15: at (-2.310, -0.298, -0.618); force (-0.0174, -0.0001, -0.0027)
H16: at (2.610, 2.471, -1.560); force (0.0002, -0.0041, -0.0010)
H17: at (-0.434, 3.443, -2.191); force (-0.0101, 0.0105, 0.0011)
H18: at (2.214, -0.878, -4.878); force (-0.0028, 0.0024, 0.0004)
H19: at (1.611, 2.163, -6.058); force (-0.0012, -0.0049, 0.0012)
H20: at (-2.013, -1.660, -4.959); force (-0.0181, -0.0458, 0.0244)
H21: at (-2.837, 1.076, -5.773); force (-0.0012, 0.0049, -0.0014)
H22: at (4.512, -1.156, -0.943); force (-0.0012, 0.0064, -0.0082)
H23: at (3.958, -1.708, 2.242); force (-0.0029, 0.0025, 0.0075)
H24: at (4.341, -4.223, 0.153); force (-0.0039, -0.0026, -0.0009)
H25: at (0.321, -6.150, 1.073); force (0.0041, -0.0107, -0.0041)
H26: at (-0.243, -3.754, 3.438); force (-0.0002, -0.0123, -0.0182)
H27: at (-2.366, -4.182, 0.965); force (-0.0288, -0.0078, -0.0064)

Bond to hydrogen, length, relaxed length, force on H away from its neighbour:
C1–H12 1.949 2.055 0.0420
C1–H13 2.088 2.057 -0.0098
C1–H14 2.052 2.048 -0.0013
C5–H15 2.009 2.055 0.0174
C6–H16 2.065 2.063 -0.0014
C6–H17 2.024 2.063 0.0144
C7–H18 2.071 2.058 -0.0037
C7–H19 2.080 2.059 -0.0047
N8–H20 1.810 1.910 0.0548
N8–H21 1.903 1.914 0.0041
C10–H22 2.031 2.054 0.0084
C10–H23 2.053 2.071 0.0071
C10–H24 2.057 2.056 0.0009
C11–H25 2.017 2.058 0.0119
C11–H26 2.163 2.071 -0.0207
C11–H27 1.984 2.057 0.0290